# Reaction enthalpies from bond strengths, calculated (gas phase, 298.15 K, bond dissociation enthalpies in kcal/mol, from a machine-learned potential, ±0.5 kcal/mol)

CC(C)COC(=O)C(O)C=O + N (ammonia) -> CC(C)COC(=O)C(O)C(N)=O + [H][H] (hydrogen); broken C-H in CC(C)COC(=O)C(O)C=O 90.4, N-H in N (ammonia) 107.2; formed C-N in CC(C)COC(=O)C(O)C(N)=O 102.7, H-H in [H][H] (hydrogen) 104.1; ΔH 197.6 - 206.8 = -9.2 kcal/mol